**Electron affinities of radicals (computed, isolated molecules, 298.15 K, from a machine-learned potential, ±0.5 kcal/mol)**

radical: anion | electron affinity (kcal/mol)
CSc1cc(C[NH])n[nH]1: CSc1cc(C[NH-])n[nH]1 | 22.0
CSC1=CC(CN)=N[N]1: CSc1cc(CN)n[n-]1 | 65.3
[NH]C(=O)C1CCN(Br)C(=O)C1: [NH-]C(=O)C1CCN(Br)C(=O)C1 | 78.2
NC(=O)[C]1CCN(Br)C(=O)C1: NC(=O)[C-]1CCN(Br)C(=O)C1 | 45.0
NC(=O)C1[CH]C(=O)N(Br)CC1: NC(=O)C1[CH-]C(=O)N(Br)CC1 | 54.3